Tautomeric equilibria (computed, isolated molecules, 298.15 K, ±0.5 kcal/mol)

{"tautomer_a": "COCOC(O)=CC#N", "tautomer_b": "COCOC(=O)CC#N", "delta_h_a_to_b_kcal_per_mol": -16.8, "delta_g_a_to_b_kcal_per_mol": -17.6}
{"tautomer_a": "COCOC(=O)C=C(O)OC", "tautomer_b": "COCOC(=O)CC(=O)OC", "delta_h_a_to_b_kcal_per_mol": -9.7, "delta_g_a_to_b_kcal_per_mol": -10.4}
{"tautomer_a": "COCOC(O)=CC(=O)OC", "tautomer_b": "COCOC(=O)CC(=O)OC", "delta_h_a_to_b_kcal_per_mol": -8.7, "delta_g_a_to_b_kcal_per_mol": -9.5}
{"tautomer_a": "COCOC(O)=CC(C)C", "tautomer_b": "COCOC(=O)CC(C)C", "delta_h_a_to_b_kcal_per_mol": -25.8, "delta_g_a_to_b_kcal_per_mol": -25.3}
{"tautomer_a": "COCOC(O)=CC1CC1", "tautomer_b": "COCOC(=O)CC1CC1", "delta_h_a_to_b_kcal_per_mol": -23.5, "delta_g_a_to_b_kcal_per_mol": -23.7}
{"tautomer_a": "COCOC(O)=CC1CO1", "tautomer_b": "COCOC(=O)CC1CO1", "delta_h_a_to_b_kcal_per_mol": -19.6, "delta_g_a_to_b_kcal_per_mol": -20.0}
{"tautomer_a": "COCOC(O)=CC=O", "tautomer_b": "COCOC(=O)CC=O", "delta_h_a_to_b_kcal_per_mol": -4.1, "delta_g_a_to_b_kcal_per_mol": -5.1}
{"tautomer_a": "COCOC(=O)C=CO", "tautomer_b": "COCOC(=O)CC=O", "delta_h_a_to_b_kcal_per_mol": 3.3, "delta_g_a_to_b_kcal_per_mol": 2.4}